# Bond strengths, computed (gas phase, 298.15 K, machine-learned potential, ±0.4 kcal/mol)

## Cc1cc(Br)n[nH]1

| bond | radicals formed | bond dissociation enthalpy (kcal/mol) |
| --- | --- | --- |
| C-H | Cc1[c]c(Br)n[nH]1 + [H] | 121.8 |
| C-C | [CH3] + Brc1c[c][nH]n1 | 111.6 |
| N-H | CC1=CC(Br)=N[N]1 + [H] | 102.6 |
| C-H | [CH2]c1cc(Br)n[nH]1 + [H] | 90.2 |
| C-Br | Cc1c[c]n[nH]1 + [Br] | 84.8 |

## Cc1cc(C=O)n[nH]1

| bond | radicals formed | bond dissociation enthalpy (kcal/mol) |
| --- | --- | --- |
| C-H | Cc1[c]c(C=O)n[nH]1 + [H] | 121.9 |
| C-C | [CH3] + O=Cc1c[c][nH]n1 | 111.9 |
| N-H | CC1=CC(C=O)=N[N]1 + [H] | 107.1 |
| C-C | Cc1c[c]n[nH]1 + [CH]=O | 104.2 |
| C-H | Cc1cc([C]=O)n[nH]1 + [H] | 92.1 |
| C-H | [CH2]c1cc(C=O)n[nH]1 + [H] | 90.5 |